A relaxed molecule: calculated positions (Å); atoms in the order of the SMILES, hydrogens last

C1: at (-1.073, 1.775, -0.740)
Si2: at (-1.122, 0.158, 0.196)
C3: at (-0.365, 0.339, 1.892)
C4: at (-2.886, -0.426, 0.341)
C5: at (-0.241, -1.224, -0.783)
N6: at (0.957, -1.331, -1.221)
C7: at (1.876, -0.243, -0.972)
C8: at (3.120, -0.768, -0.295)
F9: at (3.762, -1.672, -1.029)
F10: at (2.834, -1.330, 0.884)
F11: at (3.971, 0.241, -0.059)
H12: at (-1.733, 2.498, -0.259)
H13: at (-0.074, 2.212, -0.774)
H14: at (-1.416, 1.643, -1.767)
H15: at (-0.936, 1.063, 2.477)
H16: at (0.669, 0.679, 1.857)
H17: at (-0.382, -0.611, 2.427)
H18: at (-3.343, -0.544, -0.643)
H19: at (-2.943, -1.387, 0.853)
H20: at (-3.489, 0.288, 0.905)
H21: at (-0.862, -2.094, -1.019)
H22: at (2.192, 0.180, -1.926)
H23: at (1.488, 0.560, -0.341)

SMILES: C[Si](C)(C)/C=N\CC(F)(F)F